# Conformers of NC[C@]1([N+](=O)[O-])NCOC[C@@H]1N, calculated (gas phase, atoms numbered as in the SMILES, hydrogens last, machine-learned potential, ±0.1 kcal/mol)

| conformer | shape | energy above the lowest (kcal/mol) |
| --- | --- | --- |
| 1 | H13-N1-C2-C3 -81°; N1-C2-C3-N4 67°; C2-C3-N4-O5 -101°; C10-C11-N12-H23 68°; C2 on C3 equatorial; N4 on C3 axial; N12 on C11 axial | 0.00 |
| 2 | H13-N1-C2-C3 -84°; N1-C2-C3-N4 -69°; C2-C3-N4-O5 -73°; C10-C11-N12-H23 62°; C2 on C3 equatorial; N4 on C3 axial; N12 on C11 axial | 1.40 |
| 3 | H13-N1-C2-C3 71°; N1-C2-C3-N4 69°; C2-C3-N4-O5 -92°; C10-C11-N12-H23 69°; C2 on C3 equatorial; N4 on C3 axial; N12 on C11 axial | 1.46 |
| 4 | H13-N1-C2-C3 43°; N1-C2-C3-N4 60°; C2-C3-N4-O5 41°; C10-C11-N12-H23 179°; C2 on C3 axial; N4 on C3 equatorial; N12 on C11 equatorial | 2.65 |
| 5 | H13-N1-C2-C3 63°; N1-C2-C3-N4 58°; C2-C3-N4-O5 -133°; C10-C11-N12-H23 63°; C2 on C3 axial; N4 on C3 equatorial; N12 on C11 equatorial; hydrogen bond N12-H···O6 2.25 Å | 3.28 |